## Conformers, computed (isolated molecules, atoms numbered as in the SMILES, hydrogens last, machine-learned potential, ±0.004 eV)

### CC(=O)N[C@H]1CCC[C@H]1Br

conformer: shape | relative energy (eV)
1: C1-C2-N4-C5 171°; C2-N4-C5-C6 165° | 0.000
2: C1-C2-N4-C5 170°; C2-N4-C5-C6 76° | 0.086
3: C1-C2-N4-C5 -172°; C2-N4-C5-C6 -36° | 0.167
4: C1-C2-N4-C5 -11°; C2-N4-C5-C6 152° | 0.172
5: C1-C2-N4-C5 -10°; C2-N4-C5-C6 147° | 0.240

### CC(=O)N[C@H]1CCC[C@@H]1Br

1: C1-C2-N4-C5 -174°; C2-N4-C5-C6 -59° | 0.000
2: C1-C2-N4-C5 171°; C2-N4-C5-C6 71° | 0.029
3: C1-C2-N4-C5 -178°; C2-N4-C5-C6 81° | 0.096
4: C1-C2-N4-C5 -9°; C2-N4-C5-C6 164° | 0.115

### NS(=O)(=O)Cc1ncccc1NC(=O)Nc1nc(Cl)n[nH]1

1: H22-N1-S2-O3 178°; N1-S2-C5-C6 -55°; S2-C5-C6-N7 98°; C10-C11-N12-C13 30°; C11-N12-C13-O14 9°; hydrogen bond N12-H···O4 1.89 Å; hydrogen bond N21-H···O14 2.11 Å | 0.000
2: H22-N1-S2-O3 6°; N1-S2-C5-C6 173°; S2-C5-C6-N7 -105°; C10-C11-N12-C13 -29°; C11-N12-C13-O14 -7°; hydrogen bond N12-H···O3 1.85 Å; hydrogen bond N21-H···O14 2.11 Å | 0.070
3: H22-N1-S2-O3 175°; N1-S2-C5-C6 172°; S2-C5-C6-N7 -105°; C10-C11-N12-C13 -31°; C11-N12-C13-O14 -6°; hydrogen bond N12-H···O3 1.84 Å; hydrogen bond N21-H···O14 2.11 Å | 0.115
4: H22-N1-S2-O3 132°; N1-S2-C5-C6 179°; S2-C5-C6-N7 -100°; C10-C11-N12-C13 -56°; C11-N12-C13-O14 176°; hydrogen bond N12-H···O3 1.99 Å; hydrogen bond N21-H···O14 2.09 Å | 0.151

### COCc1ccc([S@](C)=O)o1

1: C1-O2-C3-C4 68°; O2-C3-C4-C5 -109°; C6-C7-S8-C9 119° | 0.000
2: C1-O2-C3-C4 -66°; O2-C3-C4-C5 115°; C6-C7-S8-C9 120° | 0.007
3: C1-O2-C3-C4 -179°; O2-C3-C4-C5 4°; C6-C7-S8-C9 -133° | 0.038
4: C1-O2-C3-C4 74°; O2-C3-C4-C5 31°; C6-C7-S8-C9 -134° | 0.046
5: C1-O2-C3-C4 -179°; O2-C3-C4-C5 2°; C6-C7-S8-C9 118° | 0.049

### COC(=O)NCc1ccccc1/C=N\c1cc(C(=O)OC)co1

1: C1-O2-C3-O4 -1°; O2-C3-N5-C6 169°; C3-N5-C6-C7 -69°; N5-C6-C7-C8 111°; C11-C12-C13-N14 -90° | 0.000
2: C1-O2-C3-O4 0°; O2-C3-N5-C6 -168°; C3-N5-C6-C7 175°; N5-C6-C7-C8 65°; C11-C12-C13-N14 -126° | 0.031
3: C1-O2-C3-O4 1°; O2-C3-N5-C6 -177°; C3-N5-C6-C7 99°; N5-C6-C7-C8 -26°; C11-C12-C13-N14 -130° | 0.057
4: C1-O2-C3-O4 -1°; O2-C3-N5-C6 171°; C3-N5-C6-C7 -68°; N5-C6-C7-C8 -68°; C11-C12-C13-N14 -122° | 0.091
5: C1-O2-C3-O4 -1°; O2-C3-N5-C6 170°; C3-N5-C6-C7 -68°; N5-C6-C7-C8 -68°; C11-C12-C13-N14 -121° | 0.091

### C(=N/c1ccnnc1)/c1ccc2ccccc2c1

1: C1-N2-C3-C4 -121°; N2-C1-C9-C10 22° | 0.000
2: C1-N2-C3-C4 -73°; N2-C1-C9-C10 -22° | 0.004
3: C1-N2-C3-C4 -117°; N2-C1-C9-C10 -160° | 0.006
4: C1-N2-C3-C4 -75°; N2-C1-C9-C10 158° | 0.006
5: C1-N2-C3-C4 -97°; N2-C1-C9-C10 0° | 0.007